# Conformers of CO[SiH2]c1ccc([N+](=O)[O-])cc1, calculated (isolated molecules, atoms numbered as in the SMILES, hydrogens last, ±0.004 eV)

conformer: shape, energy above the lowest (eV)
- 1: C1-O2-Si3-C4 61°; O2-Si3-C4-C5 43°; C6-C7-N8-O9 179°, 0.000
- 2: C1-O2-Si3-C4 61°; O2-Si3-C4-C5 45°; C6-C7-N8-O9 0°, 0.000
- 3: C1-O2-Si3-C4 60°; O2-Si3-C4-C5 49°; C6-C7-N8-O9 0°, 0.001
- 4: C1-O2-Si3-C4 176°; O2-Si3-C4-C5 -27°; C6-C7-N8-O9 -1°, 0.016
- 5: C1-O2-Si3-C4 176°; O2-Si3-C4-C5 109°; C6-C7-N8-O9 -1°, 0.031